## Electron affinities of radicals (calculated, isolated molecules, 298.15 K, ±2 kJ/mol)

radical	anion	electron affinity (kJ/mol)
c1cc2c([nH]1)C[N]CC2	c1cc2c([nH]1)C[N-]CC2	86.0
Cc1cc([NH])no1	Cc1cc([NH-])no1	178.2
C1=CC2=C(CNCC2)[N]1	c1cc2c([n-]1)CNCC2	199.9
C#Cc1cccc(C=C[CH]S(C)(=O)=O)c1	C#Cc1cccc(C=C[CH-]S(C)(=O)=O)c1	227.6
C#Cc1cccc(C=CCS([CH2])(=O)=O)c1	C#Cc1cccc(C=CCS([CH2-])(=O)=O)c1	236.2
CC(=S)[CH]C(=O)O	CC(=S)[CH-]C(=O)O	281.3
C#Cc1cccc2c1[N]C(C=O)=C2	C#Cc1cccc2cc(C=O)[n-]c12	305.3
[C]#Cc1cccc2cc(C=O)[nH]c12	[C-]#Cc1cccc2cc(C=O)[nH]c12	333.3
[C]#Cc1cccc(C=CCS(C)(=O)=O)c1	[C-]#Cc1cccc(C=CCS(C)(=O)=O)c1	336.3
[C]#CCC(=S)OCO	[C-]#CCC(=S)OCO	355.1
CC(=S)CC([O])=O	CC(=S)CC(=O)[O-]	379.6
O=[N+]([O-])C[N]S(=O)(=O)c1cccc(Br)c1	O=[N+]([O-])C[N-]S(=O)(=O)c1cccc(Br)c1	402.6
[O]C(=O)C#[N+][O-]	O=C([O-])C#[N+][O-]	443.1